Enthalpies of homolysis of FC1CC(Br)CO1, calculated (gas phase, 298.15 K, ±0.4 kcal/mol)

bond: radicals formed, enthalpy of homolysis (kcal/mol)
- C-F: [F] + BrC1C[CH]OC1, 117.1
- C-H: F[C]1CC(Br)CO1 + [H], 100.5
- C-H: FC1[CH]C(Br)CO1 + [H], 97.6
- C-H: FC1C[C](Br)CO1 + [H], 97.3
- C-H: FC1CC(Br)[CH]O1 + [H], 92.4
- C-Br: FC1C[CH]CO1 + [Br], 67.9